Bond dissociation enthalpy by substituent (computed, isolated molecules, 298.15 K, machine-learned potential, ±0.5 kcal/mol)

| substituent | molecule | product | bond dissociation enthalpy (kcal/mol) |
| --- | --- | --- | --- |
| cyclobutyl | COC(=O)CC(O)C1CCC1 | COC(=O)[CH]C(O)C1CCC1 + [H] | 96.4 |
| propargyl | C#CCC(O)CC(=O)OC | C#CCC(O)[CH]C(=O)OC + [H] | 98.0 |
| acetyl | COC(=O)CC(O)C(C)=O | COC(=O)[CH]C(O)C(C)=O + [H] | 95.0 |
| mercapto | COC(=O)CC(O)S | COC(=O)[CH]C(O)S + [H] | 95.5 |
| carbamoyl | COC(=O)CC(O)C(N)=O | COC(=O)[CH]C(O)C(N)=O + [H] | 94.4 |
| trimethylsilyl | COC(=O)CC(O)[Si](C)(C)C | COC(=O)[CH]C(O)[Si](C)(C)C + [H] | 91.5 |
| 2-hydroxyethyl | COC(=O)CC(O)CCO | COC(=O)[CH]C(O)CCO + [H] | 96.7 |
| H | COC(=O)CCO | COC(=O)[CH]CO + [H] | 96.3 |

| substituent | molecule | product | bond dissociation enthalpy (kcal/mol) |
| --- | --- | --- | --- |
| aminomethyl | NCCNS(=O)(=O)CC=O | NCCN[S](=O)=O + [CH2]C=O | 65.1 |
| hydroxy | O=CCS(=O)(=O)NCO | [CH2]C=O + O=[S](=O)NCO | 66.9 |
| methoxy | COCNS(=O)(=O)CC=O | COCN[S](=O)=O + [CH2]C=O | 65.4 |
| trifluoromethyl | O=CCS(=O)(=O)NCC(F)(F)F | [CH2]C=O + O=[S](=O)NCC(F)(F)F | 64.6 |
| acetyl | CC(=O)CNS(=O)(=O)CC=O | CC(=O)CN[S](=O)=O + [CH2]C=O | 65.7 |
| methoxycarbonyl | COC(=O)CNS(=O)(=O)CC=O | COC(=O)CN[S](=O)=O + [CH2]C=O | 65.7 |
| chloro | O=CCS(=O)(=O)NCCl | [CH2]C=O + O=[S](=O)NCCl | 66.5 |
| methylsulfonyl | CS(=O)(=O)CNS(=O)(=O)CC=O | CS(=O)(=O)CN[S](=O)=O + [CH2]C=O | 67.3 |

| substituent | molecule | product | bond dissociation enthalpy (kcal/mol) |
| --- | --- | --- | --- |
| benzyl | Nc1cccc(Cc2ccccc2)n1 | Nc1[c]ccc(Cc2ccccc2)n1 + [H] | 113.3 |
| vinyl | C=Cc1cccc(N)n1 | C=Cc1cc[c]c(N)n1 + [H] | 113.3 |
| amino | Nc1cccc(N)n1 | Nc1[c]ccc(N)n1 + [H] | 114.5 |
| carbamoyl | NC(=O)c1cccc(N)n1 | NC(=O)c1cc[c]c(N)n1 + [H] | 113.5 |
| aminomethyl | NCc1cccc(N)n1 | NCc1cc[c]c(N)n1 + [H] | 113.3 |
| trifluoromethyl | Nc1cccc(C(F)(F)F)n1 | Nc1[c]ccc(C(F)(F)F)n1 + [H] | 113.5 |
| phenyl | Nc1cccc(-c2ccccc2)n1 | Nc1[c]ccc(-c2ccccc2)n1 + [H] | 113.4 |
| formyl | Nc1cccc(C=O)n1 | Nc1[c]ccc(C=O)n1 + [H] | 113.3 |